**Bonds broken and formed, calculated (gas phase, 298.15 K, bond dissociation enthalpies in kJ/mol, ±2 kJ/mol)**

NCCCCCCCN + [H][H] -> CCCN + CCCCN; broken C-C in NCCCCCCCN 371, H-H in [H][H] 435; formed C-H in CCCN 424, C-H in CCCCN 425; ΔH 806 - 849 = -43 kJ/mol